Bond strengths, calculated (isolated molecules, 298.15 K, some bonds left out, from a machine-learned potential, ±2 kJ/mol)

CC1CCC(C(F)(F)F)C(C(=O)O)C1

bond: radicals formed | bond dissociation enthalpy (kJ/mol)
- C-C: [CH3] (methyl radical) + O=C(O)C1C[CH]CCC1C(F)(F)F | 376
- C-C: CC1C[CH]C(C(F)(F)F)CC1 + O=[C]O | 379
- C-H: CC1CCC(C(F)(F)F)[C](C(=O)O)C1 + [H] (hydrogen atom) | 386
- C-H: C[C]1CCC(C(F)(F)F)C(C(=O)O)C1 + [H] (hydrogen atom) | 409
- C-H: CC1C[CH]C(C(F)(F)F)C(C(=O)O)C1 + [H] (hydrogen atom) | 416
- C-C: CC1CC[CH]C(C(=O)O)C1 + F[C](F)F | 417
- C-H: CC1CC[C](C(F)(F)F)C(C(=O)O)C1 + [H] (hydrogen atom) | 417
- C-H: CC1[CH]CC(C(F)(F)F)C(C(=O)O)C1 + [H] (hydrogen atom) | 418
- C-H: CC1[CH]C(C(=O)O)C(C(F)(F)F)CC1 + [H] (hydrogen atom) | 420
- C-H: [CH2]C1CCC(C(F)(F)F)C(C(=O)O)C1 + [H] (hydrogen atom) | 427
- C-O: CC1CCC(C(F)(F)F)C([C]=O)C1 + [OH] (hydroxyl radical) | 459
- O-H: CC1CCC(C(F)(F)F)C(C([O])=O)C1 + [H] (hydrogen atom) | 461
- C-F: CC1CCC([C](F)F)C(C(=O)O)C1 + [F] (fluorine atom) | 534

CC1CCC(C2CC2)C(Br)C1

- C-Br: CC1C[CH]C(C2CC2)CC1 + [Br] (bromine atom) | 302
- C-C: [CH3] (methyl radical) + BrC1C[CH]CCC1C1CC1 | 376
- C-H: CC1CC[C](C2CC2)C(Br)C1 + [H] (hydrogen atom) | 382
- C-H: CC1[CH]C(Br)C(C2CC2)CC1 + [H] (hydrogen atom) | 404
- C-H: C[C]1CCC(C2CC2)C(Br)C1 + [H] (hydrogen atom) | 408
- C-H: CC1CCC(C2CC2)[C](Br)C1 + [H] (hydrogen atom) | 411
- C-H: CC1[CH]CC(C2CC2)C(Br)C1 + [H] (hydrogen atom) | 415
- C-H: CC1C[CH]C(C2CC2)C(Br)C1 + [H] (hydrogen atom) | 417
- C-H: [CH2]C1CCC(C2CC2)C(Br)C1 + [H] (hydrogen atom) | 427
- C-H: CC1CCC([C]2CC2)C(Br)C1 + [H] (hydrogen atom) | 448
- C-H: CC1CCC(C2[CH]C2)C(Br)C1 + [H] (hydrogen atom) | 455

CC1CCC(O)C(C=O)C1

- C-C: CC1C[CH]C(O)CC1 + [CH]=O (formyl radical) | 357
- C-H: CC1CCC(O)[C](C=O)C1 + [H] (hydrogen atom) | 371
- C-C: [CH3] (methyl radical) + O=CC1C[CH]CCC1O | 376
- C-H: CC1CCC(O)C([C]=O)C1 + [H] (hydrogen atom) | 379
- C-H: CC1CC[C](O)C(C=O)C1 + [H] (hydrogen atom) | 393
- C-H: C[C]1CCC(O)C(C=O)C1 + [H] (hydrogen atom) | 409
- C-O: CC1CC[CH]C(C=O)C1 + [OH] (hydroxyl radical) | 410
- C-H: CC1[CH]CC(O)C(C=O)C1 + [H] (hydrogen atom) | 416
- C-H: CC1[CH]C(C=O)C(O)CC1 + [H] (hydrogen atom) | 422
- C-H: CC1C[CH]C(O)C(C=O)C1 + [H] (hydrogen atom) | 424
- C-H: [CH2]C1CCC(O)C(C=O)C1 + [H] (hydrogen atom) | 427
- O-H: CC1CCC([O])C(C=O)C1 + [H] (hydrogen atom) | 452